# Bonds broken and formed (computed, isolated molecules, 298.15 K, bond dissociation enthalpies in kcal/mol, machine-learned potential, ±0.6 kcal/mol)

OCc1ccc2c(O)c[nH]c2c1 + N → NCc1ccc2c(O)c[nH]c2c1 + O; broken C-O in OCc1ccc2c(O)c[nH]c2c1 80.2, N-H in N 107.2; formed C-N in NCc1ccc2c(O)c[nH]c2c1 72.1, O-H in O 118.6; ΔH 187.4 - 190.7 = -3.3 kcal/mol